Computed vibrations (gas phase, harmonic):

Cc1nnc(O)n1C(C)C, C6H11N3O

Frequencies (harmonic, cm-1): 51, 102, 180, 186, 187, 230, 252, 266, 342, 356, 393, 429, 454, 526, 610, 673, 696, 724, 788, 908, 940, 964, 1012, 1033, 1069, 1076, 1135, 1172, 1204, 1225, 1306, 1361, 1376, 1408, 1411, 1425, 1439, 1492, 1494, 1499, 1503, 1506, 1522, 1570, 1594, 1623, 3042, 3047, 3050, 3080, 3106, 3127, 3130, 3137, 3143, 3157, 3803
Zero-point energy: 4.806 eV
Entropy at 298.15 K (vibrations below 60 cm^-1 counted as 60): 411.4 J/(mol K)
Rotational constants (GHz): 1.771, 1.334, 0.915

C/N=C(/CCC#N)OC, C6H10N2O

Frequencies (harmonic, cm-1): 41, 67, 95, 106, 123, 204, 205, 241, 253, 334, 373, 483, 529, 589, 647, 792, 815, 950, 1036, 1060, 1090, 1096, 1115, 1178, 1179, 1199, 1200, 1251, 1314, 1325, 1418, 1445, 1472, 1483, 1488, 1496, 1511, 1514, 1516, 1746, 2298, 3029, 3043, 3053, 3090, 3092, 3094, 3121, 3139, 3141, 3162
Zero-point energy: 4.292 eV
Entropy at 298.15 K (vibrations below 60 cm^-1 counted as 60): 427.6 J/(mol K)
Rotational constants (GHz): 2.751, 0.855, 0.663

N[C@H](CO)C(F)F, C3H7F2NO

Frequencies (harmonic, cm-1): 88, 123, 184, 267, 294, 318, 375, 508, 535, 554, 755, 877, 920, 945, 1028, 1079, 1122, 1159, 1190, 1192, 1291, 1316, 1380, 1395, 1421, 1431, 1454, 1523, 1667, 3010, 3075, 3091, 3101, 3507, 3599, 3765
Zero-point energy: 3.071 eV
Entropy at 298.15 K (vibrations below 60 cm^-1 counted as 60): 356.4 J/(mol K)
Rotational constants (GHz): 4.788, 1.596, 1.463

CC(C)(C)[C@H](CN)CC=O, C8H17NO

Frequencies (harmonic, cm-1): 63, 83, 96, 142, 177, 211, 233, 260, 278, 303, 323, 333, 340, 371, 386, 445, 492, 519, 620, 765, 808, 855, 898, 941, 946, 952, 959, 972, 996, 1032, 1047, 1071, 1111, 1132, 1172, 1218, 1252, 1271, 1284, 1314, 1337, 1373, 1395, 1403, 1405, 1419, 1428, 1433, 1461, 1489, 1492, 1495, 1513, 1515, 1523, 1526, 1657, 1769, 2950, 3021, 3023, 3026, 3029, 3034, 3041, 3069, 3091, 3098, 3102, 3106, 3110, 3113, 3114, 3496, 3588
Zero-point energy: 6.652 eV
Entropy at 298.15 K (vibrations below 60 cm^-1 counted as 60): 446.2 J/(mol K)
Rotational constants (GHz): 1.860, 0.914, 0.770

C=C(C)C[C@H](OC(C)=O)C(C)(C)C, C11H20O2

Frequencies (harmonic, cm-1): 35, 48, 50, 62, 81, 93, 137, 172, 191, 216, 232, 256, 268, 285, 306, 334, 377, 386, 397, 429, 460, 495, 543, 554, 601, 641, 722, 793, 843, 870, 912, 933, 953, 954, 963, 965, 993, 1011, 1031, 1044, 1052, 1069, 1077, 1085, 1109, 1214, 1252, 1264, 1283, 1296, 1312, 1341, 1376, 1398, 1401, 1403, 1411, 1419, 1432, 1450, 1476, 1479, 1487, 1489, 1493, 1495, 1497, 1505, 1512, 1516, 1529, 1704, 1794, 3028, 3030, 3031, 3036, 3046, 3063, 3082, 3098, 3101, 3102, 3107, 3110, 3116, 3118, 3122, 3128, 3140, 3140, 3180, 3229
Zero-point energy: 7.951 eV
Entropy at 298.15 K (vibrations below 60 cm^-1 counted as 60): 530.7 J/(mol K)
Rotational constants (GHz): 0.932, 0.654, 0.498

O=C(c1cccs1)[C@H]1CO1, C7H6O2S

Frequencies (harmonic, cm-1): 36, 54, 142, 169, 269, 297, 303, 452, 471, 574, 662, 733, 737, 764, 766, 843, 854, 880, 898, 926, 952, 1028, 1083, 1101, 1105, 1164, 1175, 1257, 1270, 1293, 1388, 1431, 1462, 1512, 1560, 1728, 3117, 3174, 3221, 3223, 3234, 3252
Zero-point energy: 3.134 eV
Entropy at 298.15 K (vibrations below 60 cm^-1 counted as 60): 394.6 J/(mol K)
Rotational constants (GHz): 3.084, 0.700, 0.593